# Conformers (computed, gas phase, atoms numbered as in the SMILES, hydrogens last, machine-learned potential, ±0.4 kJ/mol)

## FC(F)[C@@H]1C[C@@H]2COCN[C@H]2C1

conformer	shape	energy above the lowest (kJ/mol)
1	F1-C2-C4-C5 59°; C5 on C6 equatorial; C12 on C11 equatorial	0.0
2	F1-C2-C4-C5 -57°	21.9

## O=[N+]([O-])[C@@H]1CCC[C@@H]([N+](=O)[O-])O1

conformer	shape	energy above the lowest (kJ/mol)
1	O1-N2-C4-C5 -87°; C7-C8-N9-O10 -70°; N2 on C4 equatorial; N9 on C8 axial	0.0
2	O1-N2-C4-C5 -69°; C7-C8-N9-O10 -69°	3.1
3	O1-N2-C4-C5 -93°; C7-C8-N9-O10 83°	30.5

## CS/C=C\C[S@@](C)=O

conformer	shape	energy above the lowest (kJ/mol)
1	C1-S2-C3-C4 154°; C3-C4-C5-S6 108°; C4-C5-S6-C7 -61°	0.0
2	C1-S2-C3-C4 179°; C3-C4-C5-S6 -118°; C4-C5-S6-C7 -176°	5.9